Acidities of OC1CCCC(F)O1 (computed, gas phase, 298.15 K, ±0.5 kcal/mol)

ion formed	atom	deprotonation enthalpy (kcal/mol)
[O-]C1CCCC(F)O1	O	358.6